**(NaCl)8 clusters by shape (±0.017 eV), computed**

shape,neighbours per atom,length × width × height (Å),energy above the lowest (eV)
block of 2 × 2 × 4 atoms,3.5,8.0 × 2.9 × 2.9,0.00
stack of 2 rings of 8 atoms,3.0,6.4 × 6.4 × 2.9,0.59
hollow cage,3.0,7.0 × 4.7 × 4.7,0.41

Lowest (Å):
16
Na8Cl8
Na      0.151      0.144      0.211
Cl     -0.103     -0.085      2.813
Na      0.053      0.099      5.462
Cl     -0.056      0.016      8.113
Cl     -0.026      2.745      0.078
Na      0.072      2.655      2.728
Cl     -0.094      2.841      5.376
Na      0.151      2.615      7.978
Cl      2.752     -0.074      0.106
Na      2.639      0.061      2.756
Cl      2.794     -0.071      5.407
Na      2.546      0.203      8.003
Na      2.573      2.530      0.194
Cl      2.815      2.802      2.792
Na      2.647      2.672      5.442
Cl      2.752      2.805      8.091